**Reaction energies, calculated (gas phase, 298.15 K, ±0.03 eV)**

reaction: reaction enthalpy (eV); Gibbs energy of reaction (eV)
- Cc1ccc(C(C)CO)cc1 + ClCl = Cc1ccc(C(C)CO)cc1Cl + Cl: -1.317; -1.263
- [N-]=[N+]=CC(=O)CC(=O)O + O = O=C(O)CC(=O)CO + N#N: -2.147; -2.102
- CS(=O)(=O)COc1cccc(F)c1 + O[N+](=O)[O-] = CS(=O)(=O)COc1cccc(F)c1[N+](=O)[O-] + O: -0.893; -0.833
- CC(=N)OCS(C)(=O)=O + ClCl = CS(=O)(=O)COC(=N)CCl + Cl: -1.099; -1.064
- COC(=O)C(N)(C#N)CS(C)(=O)=O + C = CC#N + COC(=O)C(N)CS(C)(=O)=O: -0.153; -0.217
- C[Si](C)(C)c1cncs1 + O[N+](=O)[O-] = C[Si](C)(C)c1scnc1[N+](=O)[O-] + O: -1.222; -1.136